Bond strengths, calculated (gas phase, 298.15 K, from a machine-learned potential, ±0.02 eV)

CCC(=O)COC:

bond	radicals formed	bond dissociation enthalpy (eV)
C-O	[CH2]C(=O)CC + methoxy radical, C[O]	3.403
C-C	CC[C]=O + [CH2]OC	3.426
C-O	CCC(=O)C[O] + methyl radical, [CH3]	3.596
C-C	methyl radical, [CH3] + [CH2]C(=O)COC	3.632
C-C	ethyl radical, [CH2]C + COC[C]=O	3.638
C-H	CCC(=O)[CH]OC + hydrogen atom, [H]	3.660
C-H	C[CH]C(=O)COC + hydrogen atom, [H]	3.928
C-H	[CH2]OCC(=O)CC + hydrogen atom, [H]	4.192
C-H	[CH2]CC(=O)COC + hydrogen atom, [H]	4.405

Nc1cnncc1CO:

bond	radicals formed	bond dissociation enthalpy (eV)
C-O	[CH2]c1cnncc1N + hydroxyl radical, [OH]	3.607
C-H	Nc1cnncc1[CH]O + hydrogen atom, [H]	3.671
N-H	[NH]c1cnncc1CO + hydrogen atom, [H]	4.258
C-C	Nc1[c]cnnc1 + [CH2]O	4.389
O-H	Nc1cnncc1C[O] + hydrogen atom, [H]	4.621
C-H	Nc1[c]nncc1CO + hydrogen atom, [H]	4.662
C-N	amino radical, [NH2] + OCc1[c]cnnc1	4.691
C-H	Nc1cnn[c]c1CO + hydrogen atom, [H]	4.699